## Calculated electron affinities of radicals (gas phase, 298.15 K, from a machine-learned potential, ±0.5 kcal/mol)

radical,anion,electron affinity (kcal/mol)
CP(C)C1[N]C1[Si](C)(C)C,CP(C)C1[N-]C1[Si](C)(C)C,31.8